# Isomers, calculated (gas phase, 298.15 K, from a machine-learned potential, ±1.1 kJ/mol)

## C8H16O2

isomer: relative enthalpy (kJ/mol)
CO[C@@H]1CO[C@H](C(C)C)C1: 2
CO[C@@H]1CO[C@@H](C(C)C)C1: 0

## C10H19NO3S2

NS(=O)(=O)[C@@H]1CCC[C@@H]2SCOC[C@H]2CC1: 7
NS(=O)(=O)[C@@H]1CCC[C@H]2SCOC[C@H]2CC1: 7
NS(=O)(=O)[C@@H]1CCC[C@H]2SCOC[C@@H]2CC1: 0
NS(=O)(=O)[C@@H]1CCC[C@@H]2SCOC[C@@H]2CC1: 0

## C6H7NS

CS[C@@H]1C=C(C#N)C1: 14
N#C[C@@H]1C[C@@H]1/C=C\S: 0
CSC1=C[C@@H](C#N)C1: 3